Computed geometry (gas phase, Å, at the energy minimum)

49
C16H25N3O2S3
N -2.2462 -1.2404 2.5173
H 3.2868 0.4755 -0.3932
H -4.8757 0.6810 -0.5853
N -3.6602 0.0226 1.0394
H 2.9124 2.7875 0.5821
H -4.4125 -1.8081 -1.5480
H -0.2233 1.9515 -1.1934
H 1.0126 1.6421 2.4851
C 2.2142 2.2639 -0.0726
C -0.0054 -0.0301 0.5387
C 1.3987 0.6204 2.5175
H 2.1758 -1.8562 0.6412
O -1.6942 1.1426 2.7810
H -0.7787 -0.6947 0.1599
H 1.6332 0.3929 3.5564
H 1.2224 2.6338 0.1829
S 0.6519 -2.8899 -0.7995
C 0.8217 0.1504 -1.8385
C -2.9739 -1.1209 1.3202
H 3.4020 1.2018 1.9958
C -4.0388 -1.3866 -0.6317
C 1.2304 -0.1501 -0.3645
H -0.6008 1.4380 -2.7988
H 1.7425 0.0526 -2.4405
H 3.0801 -0.4959 1.7888
C 1.1914 2.5501 -2.6951
H 0.6806 3.5013 -2.8373
H 2.6588 -1.6253 -1.0284
S 2.6943 2.8318 -1.7190
C -3.1845 -2.0262 0.3102
C 1.8065 -1.5858 -0.3443
H 0.6154 -1.3645 2.1409
H -0.4017 0.9855 0.4944
H 1.5356 2.2051 -3.6706
C 0.2839 -2.1784 -2.4122
H -3.5841 0.8581 1.5928
S -1.1326 -0.1524 3.0263
H -2.0977 -2.1715 2.8713
O -0.7756 -0.5672 4.3439
H -0.5917 -0.5158 -3.1463
C 2.6464 0.4950 1.6487
C 0.3157 -0.3228 1.9974
C -4.2965 -0.1216 -0.1671
C 0.2281 1.5427 -2.0941
N -0.1887 -0.8211 -2.2707
H 1.1951 -2.2552 -3.0221
H -0.4961 -2.7880 -2.8633
H -2.7590 -3.0126 0.2502
C 2.3813 0.7552 0.1538
SMILES: O=S(=O)(Nc1ccc[nH]1)[C@@H]1CC[C@@H]2CSCC[C@@H]3NCSC[C@@]23C1

49
C16H25N3O2S3
H -0.2295 -4.4205 0.4070
H -0.9185 0.6655 -2.1540
H -0.9005 -1.6441 -2.4712
C 1.7026 -0.8979 1.2971
S -0.4673 0.9322 2.6705
C -0.0214 3.7912 -0.9368
C 0.1699 -3.5580 0.9395
H -1.6706 -3.3291 -0.9215
C 2.8185 -1.4279 0.4048
H -1.7154 -0.7711 1.6818
H 1.6332 1.8482 3.2291
C -0.0491 -2.3209 0.0717
S 1.9064 -3.9470 1.3658
C 0.2601 -0.9521 0.7230
H -1.3843 5.0653 -3.6768
H 1.5074 0.1462 3.7325
C 0.1063 4.6399 -2.0731
H 0.9712 5.2161 -2.3501
H 2.4500 -3.1952 -0.8375
O -3.1257 0.3373 0.5075
C -1.4611 -2.3334 -0.5265
C -1.0797 4.5922 -2.7616
H 3.8275 -3.3399 0.2168
C -1.2948 3.2768 -0.9758
C 0.1212 0.1107 -0.3804
N 2.0111 0.4818 1.6929
S -2.5532 0.9919 -0.6267
H -0.4439 -1.4474 2.7061
O -3.3696 1.2841 -1.7663
H -2.2149 -2.1320 0.2349
H 2.8306 -0.9067 -0.5544
H 0.9527 -0.0419 -1.0743
H -0.3687 -3.4817 1.8840
C 2.8115 -2.9515 0.1589
N -1.9357 3.7727 -2.0723
H -2.5756 -1.3063 -2.0838
C -1.1370 0.0840 -1.2555
H 0.2767 1.1015 0.0348
H 3.0085 0.5668 1.8481
H -1.5146 2.3179 0.8247
H 0.7161 3.5894 -0.1785
H 0.6231 -2.4052 -0.7883
H 1.6981 -1.5397 2.1885
C -0.6624 -0.7085 1.9331
C 1.3215 0.8542 2.9143
C -1.5687 -1.3268 -1.6663
H -2.8470 3.4632 -2.3621
H 3.7565 -1.1718 0.9038
N -1.9717 2.4277 -0.0772
SMILES: O=S(=O)(Nc1ccc[nH]1)[C@@H]1CC[C@@H]2CSCC[C@H]3NCSC[C@]23C1